Bond strengths (computed, gas phase, 298.15 K, ±2 kJ/mol)

**NS(=O)(=O)CC1CCC1**

| bond | radicals formed | bond dissociation enthalpy (kJ/mol) |
| --- | --- | --- |
| N-H | [NH]S(=O)(=O)CC1CCC1 + [H] | 443 |
| C-H | NS(=O)(=O)CC1[CH]CC1 + [H] | 421 |
| C-H | NS(=O)(=O)CC1C[CH]C1 + [H] | 420 |
| C-H | NS(=O)(=O)[CH]C1CCC1 + [H] | 419 |
| C-H | NS(=O)(=O)C[C]1CCC1 + [H] | 407 |
| C-C | [CH2]S(N)(=O)=O + [CH]1CCC1 | 393 |
| N-S | [NH2] + O=[S](=O)CC1CCC1 | 325 |
| C-S | N[S](=O)=O + [CH2]C1CCC1 | 313 |

**C=Cc1ccc2ccc(C(C)=O)cc2n1**

| bond | radicals formed | bond dissociation enthalpy (kJ/mol) |
| --- | --- | --- |
| C-H | C=Cc1ccc2ccc(C(C)=O)[c]c2n1 + [H] | 477 |
| C-H | C=Cc1ccc2c[c]c(C(C)=O)cc2n1 + [H] | 475 |
| C-H | C=Cc1ccc2[c]cc(C(C)=O)cc2n1 + [H] | 472 |
| C-H | C=Cc1c[c]c2ccc(C(C)=O)cc2n1 + [H] | 471 |
| C-H | C=Cc1[c]cc2ccc(C(C)=O)cc2n1 + [H] | 469 |
| C-C | [CH]=C + CC(=O)c1ccc2cc[c]nc2c1 | 467 |
| C-H | [CH]=Cc1ccc2ccc(C(C)=O)cc2n1 + [H] | 463 |
| C-H | C=[C]c1ccc2ccc(C(C)=O)cc2n1 + [H] | 440 |
| C-C | C=Cc1ccc2cc[c]cc2n1 + C[C]=O | 411 |
| C-H | [CH2]C(=O)c1ccc2ccc(C=C)nc2c1 + [H] | 404 |
| C-C | C=Cc1ccc2ccc([C]=O)cc2n1 + [CH3] | 358 |

**Cc1ccc(C(C)C)s1**

| bond | radicals formed | bond dissociation enthalpy (kJ/mol) |
| --- | --- | --- |
| C-H | Cc1[c]cc(C(C)C)s1 + [H] | 481 |
| C-H | Cc1c[c]c(C(C)C)s1 + [H] | 481 |
| C-C | [CH3] + CC(C)c1cc[c]s1 | 452 |
| C-C | Cc1cc[c]s1 + C[CH]C | 444 |
| C-H | [CH2]C(C)c1ccc(C)s1 + [H] | 426 |
| C-H | [CH2]c1ccc(C(C)C)s1 + [H] | 362 |
| C-H | C[C](C)c1ccc(C)s1 + [H] | 345 |
| C-C | C[CH]c1ccc(C)s1 + [CH3] | 307 |

**COCCS(N)(=O)=O**

| bond | radicals formed | bond dissociation enthalpy (kJ/mol) |
| --- | --- | --- |
| N-H | COCCS([NH])(=O)=O + [H] | 453 |
| C-H | COC[CH]S(N)(=O)=O + [H] | 427 |
| C-H | [CH2]OCCS(N)(=O)=O + [H] | 413 |
| C-H | CO[CH]CS(N)(=O)=O + [H] | 396 |
| C-C | [CH2]OC + [CH2]S(N)(=O)=O | 378 |
| C-O | C[O] + [CH2]CS(N)(=O)=O | 360 |
| C-O | [CH3] + NS(=O)(=O)CC[O] | 359 |
| N-S | COCC[S](=O)=O + [NH2] | 328 |
| C-S | [CH2]COC + N[S](=O)=O | 321 |